# Computed conformers (gas phase, atoms numbered as in the SMILES, hydrogens last, ±0.4 kJ/mol)

## C=CO[C@@H](Br)/C=C/c1ccncc1

| conformer | shape | energy above the lowest (kJ/mol) |
| --- | --- | --- |
| 1 | C1-C2-O3-C4 -6°; C2-O3-C4-Br5 77°; O3-C4-C6-C7 -1°; C6-C7-C8-C9 15° | 0.0 |
| 2 | C1-C2-O3-C4 -6°; C2-O3-C4-Br5 77°; O3-C4-C6-C7 131°; C6-C7-C8-C9 168° | 0.7 |
| 3 | C1-C2-O3-C4 -172°; C2-O3-C4-Br5 72°; O3-C4-C6-C7 -1°; C6-C7-C8-C9 14° | 2.6 |
| 4 | C1-C2-O3-C4 175°; C2-O3-C4-Br5 72°; O3-C4-C6-C7 132°; C6-C7-C8-C9 169° | 4.1 |

## C=CO[C@@H](Br)/C=C\c1ccncc1

| conformer | shape | energy above the lowest (kJ/mol) |
| --- | --- | --- |
| 1 | C1-C2-O3-C4 -5°; C2-O3-C4-Br5 78°; O3-C4-C6-C7 137°; C6-C7-C8-C9 41° | 0.0 |
| 2 | C1-C2-O3-C4 -172°; C2-O3-C4-Br5 72°; O3-C4-C6-C7 138°; C6-C7-C8-C9 40° | 3.1 |
| 3 | C1-C2-O3-C4 5°; C2-O3-C4-Br5 155°; O3-C4-C6-C7 135°; C6-C7-C8-C9 42° | 10.1 |
| 4 | C1-C2-O3-C4 -154°; C2-O3-C4-Br5 -69°; O3-C4-C6-C7 101°; C6-C7-C8-C9 -40° | 12.0 |

## O=C(O)[C@@H](Br)N[C@@H]1CO1

| conformer | shape | energy above the lowest (kJ/mol) |
| --- | --- | --- |
| 1 | O1-C2-O3-H10 3°; O1-C2-C4-Br5 -97°; C2-C4-N6-C7 -178°; C4-N6-C7-C8 163° | 0.0 |
| 2 | O1-C2-O3-H10 -1°; O1-C2-C4-Br5 96°; C2-C4-N6-C7 173°; C4-N6-C7-C8 163° | 4.9 |
| 3 | O1-C2-O3-H10 -1°; O1-C2-C4-Br5 95°; C2-C4-N6-C7 177°; C4-N6-C7-C8 -82° | 8.1 |
| 4 | O1-C2-O3-H10 -1°; O1-C2-C4-Br5 99°; C2-C4-N6-C7 -68°; C4-N6-C7-C8 -91° | 16.8 |
| 5 | O1-C2-O3-H10 3°; O1-C2-C4-Br5 -103°; C2-C4-N6-C7 76°; C4-N6-C7-C8 141° | 21.6 |

## O=C(O)[C@@H](Br)N[C@H]1CO1

| conformer | shape | energy above the lowest (kJ/mol) |
| --- | --- | --- |
| 1 | O1-C2-O3-H10 3°; O1-C2-C4-Br5 -96°; C2-C4-N6-C7 -177°; C4-N6-C7-C8 -144° | 0.0 |
| 2 | O1-C2-O3-H10 3°; O1-C2-C4-Br5 -96°; C2-C4-N6-C7 -177°; C4-N6-C7-C8 103° | 1.8 |
| 3 | O1-C2-O3-H10 -1°; O1-C2-C4-Br5 95°; C2-C4-N6-C7 176°; C4-N6-C7-C8 -141° | 6.0 |
| 4 | O1-C2-O3-H10 -1°; O1-C2-C4-Br5 96°; C2-C4-N6-C7 176°; C4-N6-C7-C8 102° | 6.3 |